Deprotonation enthalpies (calculated, isolated molecules, 298.15 K, ±0.5 kcal/mol)

**CSC(=O)CCC(=O)O**

{"ion_formed": "CSC(=O)CCC(=O)[O-]", "atom": "O", "deprotonation_enthalpy_kcal_per_mol": 340.7}
{"ion_formed": "CSC(=O)[CH-]CC(=O)O", "atom": "C", "deprotonation_enthalpy_kcal_per_mol": 341.9}
{"ion_formed": "CSC(=O)C[CH-]C(=O)O", "atom": "C", "deprotonation_enthalpy_kcal_per_mol": 358.4}

**CSC(=O)CCC(C)=O**

{"ion_formed": "CSC(=O)[CH-]CC(C)=O", "atom": "C", "deprotonation_enthalpy_kcal_per_mol": 352.9}
{"ion_formed": "CSC(=O)C[CH-]C(C)=O", "atom": "C", "deprotonation_enthalpy_kcal_per_mol": 357.0}
{"ion_formed": "[CH2-]C(=O)CCC(=O)SC", "atom": "C", "deprotonation_enthalpy_kcal_per_mol": 363.1}

**CSC(=O)CN**

{"ion_formed": "CSC(=O)[CH-]N", "atom": "C", "deprotonation_enthalpy_kcal_per_mol": 361.2}
{"ion_formed": "CSC(=O)C[NH-]", "atom": "N", "deprotonation_enthalpy_kcal_per_mol": 380.6}

**CSC(=O)COC(C)=O**

{"ion_formed": "CSC(=O)[CH-]OC(C)=O", "atom": "C", "deprotonation_enthalpy_kcal_per_mol": 354.0}
{"ion_formed": "[CH2-]C(=O)OCC(=O)SC", "atom": "C", "deprotonation_enthalpy_kcal_per_mol": 363.1}